## Electron affinities of radicals (computed, gas phase, 298.15 K, machine-learned potential, ±2 kJ/mol)

radical	anion	electron affinity (kJ/mol)
CC(=O)[C]1CCCC(C=O)C1	CC(=O)[C-]1CCCC(C=O)C1	174.4
CC(=O)C1CCC[C](C=O)C1	CC(=O)C1CCC[C-](C=O)C1	194.0
[CH2]C(=O)C1CCCC(C=O)C1	[CH2-]C(=O)C1CCCC(C=O)C1	207.4
[CH2]S(=O)(=O)OC(C)C1CCC1	[CH2-]S(=O)(=O)OC(C)C1CCC1	236.0
CC(C)CC([O])CCO	CC(C)CC([O-])CCO	253.0
[CH2]C(=O)c1cnc2ccnnc2c1	[CH2-]C(=O)c1cnc2ccnnc2c1	254.8
CC(C)CC(O)CC[O]	CC(C)CC(O)CC[O-]	256.1
N#Cc1nc(C([O])=O)co1	N#Cc1nc(C(=O)[O-])co1	405.0